Relaxed molecules: computed positions (Å); atoms in no particular order

atom	x (Å)	y (Å)	z (Å)
C1	0.319	0.676	2.200
H2	0.452	3.359	0.585
C3	0.274	-0.256	-1.501
H4	0.776	2.523	3.062
C5	0.204	-0.224	0.994
H6	1.953	-2.517	-2.984
C7	0.041	-1.437	-3.387
H8	-1.773	-3.074	1.178
C9	-0.903	-2.434	1.113
O10	1.344	-1.097	-1.607
H11	2.117	3.157	1.069
H12	-2.573	0.076	0.180
C13	1.182	-1.804	-2.759
H14	1.076	-0.885	0.971
H15	1.499	2.112	-1.200
H16	0.067	-2.911	1.066
C17	-1.020	-1.105	1.081
C18	-2.357	-0.427	1.124
C19	0.229	0.614	-0.298
H20	-0.698	1.190	-0.360
C21	-0.552	-0.423	-2.565
H22	-1.474	0.104	-2.736
H23	-0.332	-1.835	-4.313
H24	2.319	1.041	-0.074
H25	0.034	0.245	3.154
H26	-3.152	-1.147	1.308
C27	1.192	2.608	0.883
H28	-2.387	0.333	1.907
C29	0.741	1.941	2.149
C30	1.398	1.601	-0.242

Bonds of each atom but hydrogen, with their lengths:
C1: C5 1.509, H25 1.085, C29 1.335
C3: O10 1.365, C19 1.485, C21 1.357
C5: C1 1.509, H14 1.094, C17 1.511, C19 1.540
C7: C13 1.353, C21 1.434, H23 1.075
C9: H8 1.082, H16 1.082, C17 1.335
O10: C3 1.365, C13 1.361
C13: H6 1.074, C7 1.353, O10 1.361
C17: C5 1.511, C9 1.335, C18 1.500
C18: H12 1.091, C17 1.500, H26 1.088, H28 1.092
C19: C3 1.485, C5 1.540, H20 1.093, C30 1.531
C21: C3 1.357, C7 1.434, H22 1.076
C27: H2 1.096, H11 1.092, C29 1.500, C30 1.524
C29: C1 1.335, H4 1.083, C27 1.500
C30: H15 1.090, C19 1.531, H24 1.091, C27 1.524

Double bonds: C1=C29, C9=C17
Aromatic bonds: C3:O10, C3:C21, C7:C13, C7:C21, O10:C13

SMILES: C=C(C)[C@@H]1C=CCC[C@H]1c1ccco1

Atoms in the order of the SMILES: C9, C17, C18, C5, C1, C29, C27, C30, C19, C3, C21, C7, C13, O10

atom	x (Å)	y (Å)	z (Å)
H1	1.713	-0.505	-0.874
H2	-2.638	-1.752	-1.506
C3	-1.593	-2.035	-1.617
H4	-0.737	1.663	1.097
H5	0.514	2.706	1.759
C6	0.917	0.185	-0.618
H7	-1.342	-1.854	0.635
H8	2.103	1.885	-1.462
C9	-0.452	-0.377	-0.846
H10	0.133	-1.292	-2.736
C11	-0.772	-0.900	-2.268
C12	0.275	1.669	1.505
H13	-1.271	-0.228	-2.962
H14	0.085	-2.415	-0.269
O15	-0.081	-0.503	2.567
H16	1.315	0.884	3.213
H17	-0.385	1.243	3.514
H18	0.417	-0.830	1.814
H19	-1.538	-3.024	-2.065
C20	0.310	0.843	2.779
C21	-0.809	-1.788	-0.310
H22	2.271	1.064	0.872
C23	1.265	1.172	0.481
C24	1.190	1.628	-0.948
H25	-1.221	0.333	-0.538
H26	0.330	2.228	-1.216

Bonds of each atom but hydrogen, with their lengths:
C3: H2 1.088, C11 1.545, H19 1.087, C21 1.544
C6: H1 1.084, C9 1.497, C23 1.518, C24 1.505
C9: C6 1.497, C11 1.549, C21 1.551, H25 1.091
C11: C3 1.545, C9 1.549, H10 1.092, H13 1.087
C12: H4 1.091, H5 1.094, C20 1.519, C23 1.509
O15: H18 0.960, C20 1.418
C20: C12 1.519, O15 1.418, H16 1.095, H17 1.088
C21: C3 1.544, H7 1.087, C9 1.551, H14 1.093
C23: C6 1.518, C12 1.509, H22 1.085, C24 1.502
C24: C6 1.505, H8 1.079, C23 1.502, H26 1.082

SMILES: OCC[C@@H]1C[C@@H]1C1CCC1

Atoms in the order of the SMILES: O15, C20, C12, C23, C24, C6, C9, C11, C3, C21

atom	x (Å)	y (Å)	z (Å)
H1	-0.007	-2.042	0.941
C2	-0.620	0.368	-0.422
H3	1.101	0.111	0.789
C4	0.604	2.214	0.579
H5	-0.351	-3.076	-0.450
C6	0.404	0.801	0.338
C7	-0.910	-1.028	-0.720
H8	-1.295	1.100	-0.855
H9	3.019	2.347	2.307
O10	2.391	1.802	1.829
H11	-2.602	-0.556	-1.895
C12	-0.015	-2.088	-0.148
H13	-0.083	2.926	0.139
N14	1.530	2.762	1.280
C15	-1.965	-1.332	-1.491
H16	1.013	-1.952	-0.486
H17	-2.211	-2.356	-1.730

Bonds of each atom but hydrogen, with their lengths:
C2: C6 1.347, C7 1.457, H8 1.086
C4: C6 1.447, H13 1.083, N14 1.284
C6: C2 1.347, H3 1.079, C4 1.447
C7: C2 1.457, C12 1.501, C15 1.342
O10: H9 0.959, N14 1.402
C12: H1 1.090, H5 1.086, C7 1.501, H16 1.091
N14: C4 1.284, O10 1.402
C15: C7 1.342, H11 1.082, H17 1.080

Double bonds: C2=C6, C4=N14, C7=C15

SMILES: C=C(C)/C=C/C=N\O

Atoms in the order of the SMILES: C15, C7, C12, C2, C6, C4, N14, O10

atom	x (Å)	y (Å)	z (Å)
O1	-2.328	-0.110	-1.911
H2	0.047	-0.933	-2.239
C3	1.138	-1.160	4.419
C4	0.538	0.001	-1.952
C5	1.648	0.886	0.140
H6	1.494	-0.959	5.424
H7	-3.446	-0.201	-0.169
H8	-2.330	1.952	-1.890
H9	-3.998	-1.188	-1.542
C10	0.300	-1.082	0.321
H11	0.046	-1.150	4.412
C12	0.838	-0.079	-0.472
H13	1.493	-2.139	4.094
H14	2.531	1.584	1.974
H15	0.129	2.112	-2.070
H16	0.112	-1.936	2.276
C17	1.354	-0.172	2.283
C18	1.844	0.049	-2.711
O19	1.663	-0.130	3.605
H20	-4.252	0.572	-1.553
C21	-1.694	1.112	-1.590
C22	0.548	-1.141	1.693
O23	2.177	0.944	-3.449
C24	-3.569	-0.232	-1.257
C25	1.904	0.844	1.498
H26	2.515	-0.810	-2.531
H27	2.083	1.677	-0.457
H28	-0.335	-1.832	-0.133
H29	-0.540	1.175	-3.391
H30	-1.543	1.174	-0.505
C31	-0.370	1.172	-2.315

Bonds of each atom but hydrogen, with their lengths:
O1: C21 1.414, C24 1.408
C3: H6 1.085, H11 1.092, H13 1.091, O19 1.414
C4: H2 1.094, C12 1.512, C18 1.511, C31 1.526
C5: C12 1.401, C25 1.383, H27 1.082
C10: C12 1.387, C22 1.395, H28 1.083
C12: C4 1.512, C5 1.401, C10 1.387
C17: O19 1.358, C22 1.392, C25 1.397
C18: C4 1.511, O23 1.207, H26 1.105
O19: C3 1.414, C17 1.358
C21: O1 1.414, H8 1.095, H30 1.097, C31 1.511
C22: C10 1.395, H16 1.078, C17 1.392
O23: C18 1.207
C24: O1 1.408, H7 1.095, H9 1.086, H20 1.096
C25: C5 1.383, H14 1.080, C17 1.397
C31: C4 1.526, H15 1.092, C21 1.511, H29 1.089

Double bond: C18=O23
Aromatic bonds: C5:C12, C5:C25, C10:C12, C10:C22, C17:C22, C17:C25

SMILES: COCC[C@@H](C=O)c1ccc(OC)cc1

Atoms in the order of the SMILES: C24, O1, C21, C31, C4, C18, O23, C12, C5, C25, C17, O19, C3, C22, C10

atom	x (Å)	y (Å)	z (Å)
C1	0.307	-1.535	1.595
H2	-0.943	-0.949	-1.926
C3	-0.821	-0.117	-1.250
H4	0.091	-1.969	0.620
H5	1.702	1.659	0.327
H6	-0.168	1.250	-2.882
N7	-1.866	-0.398	2.502
C8	-0.362	1.194	-1.822
H9	0.642	-2.326	2.262
H10	-1.534	-0.077	-0.438
H11	-0.765	2.094	-1.382
S12	1.673	-0.354	1.482
C13	0.575	0.376	-0.979
H14	0.065	1.320	0.881
C15	-0.907	-0.924	2.124
H16	1.376	-0.130	-1.500
C17	0.936	0.886	0.387

Bonds of each atom but hydrogen, with their lengths:
C1: H4 1.089, H9 1.088, S12 1.809, C15 1.458
C3: H2 1.079, C8 1.502, H10 1.081, C13 1.505
N7: C15 1.157
C8: C3 1.502, H6 1.079, H11 1.080, C13 1.503
S12: C1 1.809, C17 1.811
C13: C3 1.505, C8 1.503, H16 1.081, C17 1.502
C15: C1 1.458, N7 1.157
C17: H5 1.090, S12 1.811, C13 1.502, H14 1.091

Triple bond: N7#C15

SMILES: N#CCSCC1CC1

Atoms in the order of the SMILES: N7, C15, C1, S12, C17, C13, C3, C8

atom	x (Å)	y (Å)	z (Å)
O1	0.330	-0.791	2.740
C2	0.845	-0.960	1.415
H3	0.902	1.325	0.117
F4	-2.188	1.280	1.169
C5	0.530	-0.674	-2.160
C6	0.408	-1.274	-0.974
H7	-1.070	-0.943	0.533
H8	1.879	-0.645	1.307
H9	0.679	-2.318	-0.873
H10	-0.861	2.364	-1.359
C11	-0.122	0.937	0.081
F12	-0.792	2.961	1.076
H13	0.914	-1.242	-2.998
H14	-1.725	0.834	-1.335
H15	-0.391	0.829	-3.351
H16	1.039	1.366	-2.507
C17	-0.864	1.606	1.215
C18	0.573	-2.119	2.262
H19	-0.320	-2.703	2.080
C20	0.139	0.753	-2.401
H21	1.390	-2.633	2.751
C22	-0.068	-0.583	0.277
C23	-0.734	1.286	-1.273
H24	-0.496	1.347	2.203

Bonds of each atom but hydrogen, with their lengths:
O1: C2 1.432, C18 1.432
C2: O1 1.432, H8 1.086, C18 1.461, C22 1.507
F4: C17 1.364
C5: C6 1.335, H13 1.083, C20 1.499
C6: C5 1.335, H9 1.083, C22 1.506
C11: H3 1.096, C17 1.511, C22 1.534, C23 1.526
F12: C17 1.364
C17: F4 1.364, C11 1.511, F12 1.364, H24 1.086
C18: O1 1.432, C2 1.461, H19 1.082, H21 1.082
C20: C5 1.499, H15 1.090, H16 1.094, C23 1.523
C22: C2 1.507, C6 1.506, H7 1.095, C11 1.534
C23: H10 1.089, C11 1.526, H14 1.091, C20 1.523

Double bond: C5=C6

SMILES: FC(F)[C@@H]1CCC=C[C@H]1[C@@H]1CO1

Atoms in the order of the SMILES: F12, C17, F4, C11, C23, C20, C5, C6, C22, C2, C18, O1

atom	x (Å)	y (Å)	z (Å)
C1	1.914	-0.119	-1.981
C2	-1.678	0.937	0.469
C3	-0.253	2.279	1.839
N4	-2.569	2.015	2.424
C5	-1.350	2.512	2.657
H6	0.707	2.723	2.053
H7	-0.104	-1.114	0.684
H8	2.325	0.878	-2.126
C9	-2.717	1.253	1.339
H10	-1.863	0.316	-0.396
C11	0.300	-3.631	0.009
C12	0.771	-2.565	-0.651
H13	1.350	-2.709	-1.554
C14	1.208	-0.531	-3.196
H15	-0.291	-3.513	0.908
C16	-0.415	1.460	0.726
C17	0.512	-1.212	-0.201
C18	0.749	1.246	-0.191
O19	1.497	2.175	-0.437
H20	0.493	-4.636	-0.334
N21	0.635	-0.876	-4.137
H22	-1.252	3.129	3.539
H23	2.748	-0.802	-1.820
C24	0.992	-0.093	-0.781
H25	-3.714	0.874	1.155

Bonds of each atom but hydrogen, with their lengths:
C1: H8 1.088, C14 1.464, H23 1.090, C24 1.514
C2: C9 1.392, H10 1.081, C16 1.391
C3: C5 1.388, H6 1.079, C16 1.391
N4: C5 1.337, C9 1.334
C5: C3 1.388, N4 1.337, H22 1.081
C9: C2 1.392, N4 1.334, H25 1.082
C11: C12 1.339, H15 1.082, H20 1.079
C12: C11 1.339, H13 1.082, C17 1.449
C14: C1 1.464, N21 1.154
C16: C2 1.391, C3 1.391, C18 1.497
C17: H7 1.083, C12 1.449, C24 1.349
C18: C16 1.497, O19 1.218, C24 1.483
O19: C18 1.218
N21: C14 1.154
C24: C1 1.514, C17 1.349, C18 1.483

Double bonds: C11=C12, C17=C24, C18=O19
Triple bond: C14#N21
Aromatic bonds: C2:C9, C2:C16, C3:C5, C3:C16, N4:C5, N4:C9

SMILES: C=C/C=C(\CC#N)C(=O)c1ccncc1

Atoms in the order of the SMILES: C11, C12, C17, C24, C1, C14, N21, C18, O19, C16, C3, C5, N4, C9, C2

atom	x (Å)	y (Å)	z (Å)
C1	-1.191	0.667	4.258
O2	1.462	-1.518	-3.238
H3	-0.355	-2.287	-3.884
H4	-0.130	0.852	4.350
O5	-1.597	2.523	1.193
C6	2.095	-0.722	-1.146
C7	1.816	-0.078	0.038
C8	-1.874	1.038	3.011
H9	3.077	-1.118	-1.357
C10	-1.131	1.629	1.863
C11	0.479	-1.687	-4.246
H12	2.580	0.050	0.793
H13	-1.782	0.656	5.164
H14	0.975	-2.204	-5.060
C15	-0.192	-0.385	-1.874
H16	-2.926	1.291	3.033
C17	0.273	1.089	1.575
H18	-1.454	0.655	-0.503
C19	1.090	-0.877	-2.110
O20	1.126	1.278	2.424
H21	0.111	-0.722	-4.598
O22	-1.548	-0.324	3.301
H23	-0.977	-0.494	-2.604
C24	-0.461	0.264	-0.673
C25	0.532	0.426	0.289

Bonds of each atom but hydrogen, with their lengths:
C1: H4 1.081, C8 1.469, H13 1.082, O22 1.423
O2: C11 1.418, C19 1.350
O5: C10 1.210
C6: C7 1.376, H9 1.080, C19 1.401
C7: C6 1.376, H12 1.082, C25 1.402
C8: C1 1.469, C10 1.490, H16 1.082, O22 1.430
C10: O5 1.210, C8 1.490, C17 1.532
C11: O2 1.418, H3 1.089, H14 1.084, H21 1.091
C15: C19 1.393, H23 1.077, C24 1.391
C17: C10 1.532, O20 1.218, C25 1.470
C19: O2 1.350, C6 1.401, C15 1.393
O20: C17 1.218
O22: C1 1.423, C8 1.430
C24: C15 1.391, H18 1.081, C25 1.392
C25: C7 1.402, C17 1.470, C24 1.392

Double bonds: O5=C10, C17=O20
Aromatic bonds: C6:C7, C6:C19, C7:C25, C15:C19, C15:C24, C24:C25

SMILES: COc1ccc(C(=O)C(=O)[C@@H]2CO2)cc1

Atoms in the order of the SMILES: C11, O2, C19, C6, C7, C25, C17, O20, C10, O5, C8, C1, O22, C24, C15